Reaction enthalpies from bond strengths, calculated (isolated molecules, 298.15 K, bond dissociation enthalpies in kcal/mol, machine-learned potential, ±0.5 kcal/mol)

CCC1CC(Br)C(=O)O1 + O (water) -> CCO (ethanol) + O=C1OCCC1Br; broken C-C in CCC1CC(Br)C(=O)O1 90.7, O-H in O (water) 118.6; formed C-O in CCO (ethanol) 93.9, C-H in O=C1OCCC1Br 98.3; ΔH 209.3 - 192.2 = 17.1 kcal/mol